## Calculated bond strengths (isolated molecules, 298.15 K, some bonds left out, from a machine-learned potential, ±3 kJ/mol)

### O=C1OC(C(=O)O)CC1Cc1ccccc1

bond: radicals formed | bond dissociation enthalpy (kJ/mol)
- C-H: O=C1OC(C(=O)O)CC1Cc1cc[c]cc1 + hydrogen atom, [H] | 472
- C-H: O=C1OC(C(=O)O)CC1Cc1c[c]ccc1 + hydrogen atom, [H] | 471
- C-H: O=C1OC(C(=O)O)CC1Cc1[c]cccc1 + hydrogen atom, [H] | 469
- O-H: [O]C(=O)C1CC(Cc2ccccc2)C(=O)O1 + hydrogen atom, [H] | 464
- C-O: O=[C]C1CC(Cc2ccccc2)C(=O)O1 + hydroxyl radical, [OH] | 457
- C-C: [CH2]C1CC(C(=O)O)OC1=O + phenyl radical, [c]1ccccc1 | 439
- C-H: O=C1OC(C(=O)O)[CH]C1Cc1ccccc1 + hydrogen atom, [H] | 416
- C-H: O=C1OC(C(=O)O)C[C]1Cc1ccccc1 + hydrogen atom, [H] | 383
- C-H: O=C1OC(C(=O)O)CC1[CH]c1ccccc1 + hydrogen atom, [H] | 376
- C-H: O=C(O)[C]1CC(Cc2ccccc2)C(=O)O1 + hydrogen atom, [H] | 372
- C-C: O=C1O[CH]CC1Cc1ccccc1 + O=[C]O | 368
- C-C: O=C1[CH]CC(C(=O)O)O1 + benzyl radical, [CH2]c1ccccc1 | 310

### CC(C)c1cc(C(O)(F)c2cncnc2)cc(C=O)c1Cl

- C-H: CC(C)c1cc(C(O)(F)c2cncnc2)[c]c(C=O)c1Cl + hydrogen atom, [H] | 487
- C-H: CC(C)c1[c]c(C(O)(F)c2cncnc2)cc(C=O)c1Cl + hydrogen atom, [H] | 470
- C-H: CC(C)c1cc(C(O)(F)c2cn[c]nc2)cc(C=O)c1Cl + hydrogen atom, [H] | 457
- O-H: CC(C)c1cc(C([O])(F)c2cncnc2)cc(C=O)c1Cl + hydrogen atom, [H] | 449
- C-H: CC(C)c1cc(C(O)(F)c2[c]ncnc2)cc(C=O)c1Cl + hydrogen atom, [H] | 447
- C-C: isopropyl radical, C[CH]C + O=Cc1cc(C(O)(F)c2cncnc2)c[c]c1Cl | 433
- C-F: CC(C)c1cc([C](O)c2cncnc2)cc(C=O)c1Cl + fluorine atom, [F] | 427
- C-H: [CH2]C(C)c1cc(C(O)(F)c2cncnc2)cc(C=O)c1Cl + hydrogen atom, [H] | 425
- C-C: CC(C)c1cc(C(O)(F)c2cncnc2)c[c]c1Cl + formyl radical, [CH]=O | 409
- C-Cl: CC(C)c1[c]c(C=O)cc(C(O)(F)c2cncnc2)c1 + chlorine atom, [Cl] | 399
- C-C: CC(C)c1cc([C](O)F)cc(C=O)c1Cl + [c]1cncnc1 | 397
- C-H: C[C](C)c1cc(C(O)(F)c2cncnc2)cc(C=O)c1Cl + hydrogen atom, [H] | 382
- C-H: CC(C)c1cc(C(O)(F)c2cncnc2)cc([C]=O)c1Cl + hydrogen atom, [H] | 381
- C-O: CC(C)c1cc([C](F)c2cncnc2)cc(C=O)c1Cl + hydroxyl radical, [OH] | 364
- C-C: methyl radical, [CH3] + C[CH]c1cc(C(O)(F)c2cncnc2)cc(C=O)c1Cl | 320

### C#CC=CCc1ccc([N+](=O)[O-])cc1

- C-C: [C]#C + [CH]=CCc1ccc([N+](=O)[O-])cc1 | 583
- C-H: [C]#CC=CCc1ccc([N+](=O)[O-])cc1 + hydrogen atom, [H] | 546
- C-H: C#CC=CCc1c[c]c([N+](=O)[O-])cc1 + hydrogen atom, [H] | 483
- C-H: C#CC=CCc1[c]cc([N+](=O)[O-])cc1 + hydrogen atom, [H] | 474
- C-H: C#CC=[C]Cc1ccc([N+](=O)[O-])cc1 + hydrogen atom, [H] | 463
- C-H: C#C[C]=CCc1ccc([N+](=O)[O-])cc1 + hydrogen atom, [H] | 427
- C-C: [CH]=CC#C + [CH2]c1ccc([N+](=O)[O-])cc1 | 382
- C-C: C#CC=C[CH2] + O=[N+]([O-])c1cc[c]cc1 | 359
- C-H: C#CC=C[CH]c1ccc([N+](=O)[O-])cc1 + hydrogen atom, [H] | 333
- C-N: C#CC=CCc1cc[c]cc1 + O=[N+][O-] | 311